Deprotonation enthalpies of COc1ccc(C(O)(CCC(=O)O)OC)cc1 (computed, isolated molecules, 298.15 K, from a machine-learned potential, ±0.03 eV)

| ion formed | atom | deprotonation enthalpy (eV) |
| --- | --- | --- |
| COc1ccc(C(O)(CCC(=O)[O-])OC)cc1 | O | 14.276 |
| COc1ccc(C([O-])(CCC(=O)O)OC)cc1 | O | 14.782 |
| COc1ccc(C(O)(C[CH-]C(=O)O)OC)cc1 | C | 15.347 |